# Enthalpies of homolysis of CCc1cnccc1OC, calculated (isolated molecules, 298.15 K, ±2 kJ/mol)

bond: radicals formed, enthalpy of homolysis (kJ/mol)
- C-O: CCc1cnccc1[O] + [CH3], 291
- C-C: [CH3] + [CH2]c1cnccc1OC, 325
- C-H: C[CH]c1cnccc1OC + [H], 368
- C-H: [CH2]Oc1ccncc1CC + [H], 411
- C-H: [CH2]Cc1cnccc1OC + [H], 427
- C-O: CCc1[c]ccnc1 + C[O], 431
- C-C: [CH2]C + COc1[c]cncc1, 432
- C-H: CCc1cn[c]cc1OC + [H], 448
- C-H: CCc1[c]nccc1OC + [H], 450
- C-H: CCc1cnc[c]c1OC + [H], 472